**Computed acidities (gas phase, 298.15 K, ±0.5 kcal/mol)**

**CC(C)(C)C1CN(CN)CCO1**

| ion formed | atom | deprotonation enthalpy (kcal/mol) |
| --- | --- | --- |
| CC(C)(C)C1CN(C[NH-])CCO1 | N | 387.1 |

**CC(=O)OCC(=O)OP(=O)(O)O**

| ion formed | atom | deprotonation enthalpy (kcal/mol) |
| --- | --- | --- |
| CC(=O)OCC(=O)OP(=O)([O-])O | O | 319.1 |
| CC(=O)O[CH-]C(=O)OP(=O)(O)O | C | 336.4 |

**C#CCN(C)C(=O)CCl**

| ion formed | atom | deprotonation enthalpy (kcal/mol) |
| --- | --- | --- |
| C#CCN(C)C(=O)[CH-]Cl | C | 362.7 |
| [C-]#CCN(C)C(=O)CCl | C | 365.4 |

**C=CN1CCC(S)CC1=O**

| ion formed | atom | deprotonation enthalpy (kcal/mol) |
| --- | --- | --- |
| C=CN1CCC([S-])CC1=O | S | 341.9 |
| C=CN1CCC(S)[CH-]C1=O | C | 357.4 |

**CC(=O)OC(C)c1ccc(C)cc1**

| ion formed | atom | deprotonation enthalpy (kcal/mol) |
| --- | --- | --- |
| [CH2-]C(=O)OC(C)c1ccc(C)cc1 | C | 369.0 |

**OCCc1cnsc1Cl**

| ion formed | atom | deprotonation enthalpy (kcal/mol) |
| --- | --- | --- |
| [O-]CCc1cnsc1Cl | O | 363.3 |

**N#Cc1ccc(C2CCC(C3CC3)C2=O)cc1**

| ion formed | atom | deprotonation enthalpy (kcal/mol) |
| --- | --- | --- |
| N#Cc1ccc([C-]2CCC(C3CC3)C2=O)cc1 | C | 331.9 |
| N#Cc1ccc(C2CC[C-](C3CC3)C2=O)cc1 | C | 349.5 |

**COc1cccnc1C(C)=O**

| ion formed | atom | deprotonation enthalpy (kcal/mol) |
| --- | --- | --- |
| [CH2-]C(=O)c1ncccc1OC | C | 362.7 |